**Calculated bond strengths (isolated molecules, 298.15 K, some bonds left out, ±2 kJ/mol)**

C#Cc1cc[nH]c1C#N:

bond	radicals formed	bond dissociation enthalpy (kJ/mol)
C-C	[C]#C + N#Cc1[c]cc[nH]1	615
C-C	C#Cc1[c][nH]cc1 + [C]#N	591
C-H	[C]#Cc1cc[nH]c1C#N + hydrogen atom ([H])	546
C-H	C#Cc1[c]c[nH]c1C#N + hydrogen atom ([H])	507
C-H	C#Cc1c[c][nH]c1C#N + hydrogen atom ([H])	504
N-H	C#CC1=C(C#N)[N]C=C1 + hydrogen atom ([H])	400

COC(=O)C1CCCC(C(C)=O)N1:

bond	radicals formed	bond dissociation enthalpy (kJ/mol)
C-O	methoxy radical (C[O]) + CC(=O)C1CCCC([C]=O)N1	412
C-C	CO[C]=O + CC(=O)C1CCC[CH]N1	356
C-C	COC(=O)C1CCC[CH]N1 + acetyl radical (C[C]=O)	316
C-C	COC(=O)C1CCCC([C]=O)N1 + methyl radical ([CH3])	348
C-H	[CH2]OC(=O)C1CCCC(C(C)=O)N1 + hydrogen atom ([H])	415
C-H	COC(=O)C1[CH]CCC(C(C)=O)N1 + hydrogen atom ([H])	419
C-H	COC(=O)C1C[CH]CC(C(C)=O)N1 + hydrogen atom ([H])	414
C-H	COC(=O)C1CC[CH]C(C(C)=O)N1 + hydrogen atom ([H])	419
C-H	[CH2]C(=O)C1CCCC(C(=O)OC)N1 + hydrogen atom ([H])	401
N-H	COC(=O)C1CCCC(C(C)=O)[N]1 + hydrogen atom ([H])	404

CC(=O)ON=C[N+](=O)[O-]:

bond	radicals formed	bond dissociation enthalpy (kJ/mol)
C-C	methyl radical ([CH3]) + O=[C]ON=C[N+](=O)[O-]	397
C-O	acetyl radical (C[C]=O) + [O]N=C[N+](=O)[O-]	292
N-O	CC([O])=O + [N]=C[N+](=O)[O-]	214
C-H	[CH2]C(=O)ON=C[N+](=O)[O-] + hydrogen atom ([H])	413
C-H	CC(=O)ON=[C][N+](=O)[O-] + hydrogen atom ([H])	457
C-N	[CH]=NOC(C)=O + O=[N+][O-]	239

CC=CBr:

bond	radicals formed	bond dissociation enthalpy (kJ/mol)
C-C	methyl radical ([CH3]) + [CH]=CBr	424
C-Br	[CH]=CC + bromine atom ([Br])	339
C-H	[CH2]C=CBr + hydrogen atom ([H])	362
C-H	C[C]=CBr + hydrogen atom ([H])	444
C-H	CC=[C]Br + hydrogen atom ([H])	456

CSc1cnccc1[N+](=O)[O-]:

bond	radicals formed	bond dissociation enthalpy (kJ/mol)
C-S	methyl radical ([CH3]) + O=[N+]([O-])c1ccncc1[S]	291
C-S	C[S] + O=[N+]([O-])c1[c]cncc1	356
C-H	[CH2]Sc1cnccc1[N+](=O)[O-] + hydrogen atom ([H])	404
C-H	CSc1[c]nccc1[N+](=O)[O-] + hydrogen atom ([H])	456
C-H	CSc1cn[c]cc1[N+](=O)[O-] + hydrogen atom ([H])	454
C-H	CSc1cnc[c]c1[N+](=O)[O-] + hydrogen atom ([H])	482
C-N	CSc1[c]ccnc1 + O=[N+][O-]	275

CC(=O)Nc1ccc2nc(N)[nH]c2c1:

bond	radicals formed	bond dissociation enthalpy (kJ/mol)
C-C	methyl radical ([CH3]) + Nc1nc2ccc(N[C]=O)cc2[nH]1	367
C-N	acetyl radical (C[C]=O) + [NH]c1ccc2nc(N)[nH]c2c1	338
C-N	CC([NH])=O + Nc1nc2cc[c]cc2[nH]1	462
C-N	CC(=O)Nc1ccc2n[c][nH]c2c1 + amino radical ([NH2])	466
C-H	[CH2]C(=O)Nc1ccc2nc(N)[nH]c2c1 + hydrogen atom ([H])	408
N-H	CC(=O)[N]c1ccc2nc(N)[nH]c2c1 + hydrogen atom ([H])	388
C-H	CC(=O)Nc1[c]cc2nc(N)[nH]c2c1 + hydrogen atom ([H])	474
C-H	CC(=O)Nc1c[c]c2nc(N)[nH]c2c1 + hydrogen atom ([H])	479
N-H	CC(=O)Nc1ccc2nc([NH])[nH]c2c1 + hydrogen atom ([H])	358
N-H	CC(=O)Nc1ccc2c(c1)[N]C(N)=N2 + hydrogen atom ([H])	358
C-H	CC(=O)Nc1[c]c2[nH]c(N)nc2cc1 + hydrogen atom ([H])	477

CC(=O)OCNc1cccc(C2CC2)c1:

bond	radicals formed	bond dissociation enthalpy (kJ/mol)
C-C	methyl radical ([CH3]) + O=[C]OCNc1cccc(C2CC2)c1	388
C-O	acetyl radical (C[C]=O) + [O]CNc1cccc(C2CC2)c1	423
C-O	CC([O])=O + [CH2]Nc1cccc(C2CC2)c1	353
C-N	[CH2]OC(C)=O + [NH]c1cccc(C2CC2)c1	323
C-N	CC(=O)OC[NH] + [c]1cccc(C2CC2)c1	432
C-C	CC(=O)OCNc1c[c]ccc1 + [CH]1CC1	467
C-H	[CH2]C(=O)OCNc1cccc(C2CC2)c1 + hydrogen atom ([H])	421
C-H	CC(=O)O[CH]Nc1cccc(C2CC2)c1 + hydrogen atom ([H])	405
N-H	CC(=O)OC[N]c1cccc(C2CC2)c1 + hydrogen atom ([H])	384
C-H	CC(=O)OCNc1[c]ccc(C2CC2)c1 + hydrogen atom ([H])	472
C-H	CC(=O)OCNc1c[c]cc(C2CC2)c1 + hydrogen atom ([H])	467
C-H	CC(=O)OCNc1cc[c]c(C2CC2)c1 + hydrogen atom ([H])	477
C-H	CC(=O)OCNc1cccc([C]2CC2)c1 + hydrogen atom ([H])	405
C-H	CC(=O)OCNc1cccc(C2[CH]C2)c1 + hydrogen atom ([H])	456
C-H	CC(=O)OCNc1[c]c(C2CC2)ccc1 + hydrogen atom ([H])	472

CC(C)NC(=O)O:

bond	radicals formed	bond dissociation enthalpy (kJ/mol)
C-C	methyl radical ([CH3]) + C[CH]NC(=O)O	354
C-N	isopropyl radical (C[CH]C) + [NH]C(=O)O	407
C-N	CC(C)[NH] + O=[C]O	428
C-O	CC(C)N[C]=O + hydroxyl radical ([OH])	456
C-H	[CH2]C(C)NC(=O)O + hydrogen atom ([H])	428
C-H	C[C](C)NC(=O)O + hydrogen atom ([H])	397
N-H	CC(C)[N]C(=O)O + hydrogen atom ([H])	454
O-H	CC(C)NC([O])=O + hydrogen atom ([H])	460